Geometry of CCC[C@@H](O)[C@@H](O)C(=O)O, C6H12O4, computed (isolated molecules, Å, at the energy minimum):

Rotational constants (GHz): 2.401, 0.735, 0.641

22
CCC[C@@H](O)[C@@H](O)C(=O)O C6H12O4
H -2.29 0.10 -3.01
H -2.21 -1.14 -1.76
C -1.75 0.86 -1.05
C -1.74 -0.22 -2.13
H -1.21 1.21 1.01
H 0.94 0.59 2.12
O 0.16 -1.32 2.10
C 0.94 -0.32 1.51
H -0.73 -0.48 -2.45
H -2.78 1.15 -0.85
H 0.80 -1.97 2.43
H 0.49 -0.79 -0.53
H 2.73 0.63 0.27
O 3.24 -0.06 0.73
H -1.65 -0.45 0.66
C -1.12 0.42 0.27
H -1.26 1.76 -1.42
H 0.83 1.43 -1.17
C 2.39 -0.81 1.42
O 2.73 -1.82 1.99
C 0.35 0.05 0.15
O 1.13 1.17 -0.30